Interaction energies of C#CC(F)F and OC=O, C···O (computed, isolated molecules, molecules kept rigid in the shapes that they have in contact, zero with the same shapes far apart, ±0.1 kcal/mol)

| distance (Å) | energy (kcal/mol) |
| --- | --- |
| 2.72 | -1.7 |
| 2.92 | -5.3 |
| 3.12 | -6.0 |
| 3.32 | -5.6 |
| 3.52 | -4.8 |
| 3.82 | -3.6 |
| 4.12 | -2.6 |
| 4.62 | -1.6 |
| 5.12 | -1.0 |
| 6.12 | -0.4 |
| 7.12 | -0.2 |
| 9.12 | -0.1 |